**Reaction enthalpies from bond strengths, computed (isolated molecules, 298.15 K, bond dissociation enthalpies in kcal/mol, from a machine-learned potential, ±0.5 kcal/mol)**

NC1CC=CCC1 + F (hydrogen fluoride) → NC1CC=CC(F)C1 + [H][H] (hydrogen)
Broken: C-H in NC1CC=CCC1 84.0, F-H in F (hydrogen fluoride) 136.3
Formed: C-F in NC1CC=CC(F)C1 98.8, H-H in [H][H] (hydrogen) 104.1
ΔH = 220.3 - 202.9 = 17.4 kcal/mol